**Enthalpies of homolysis (calculated, isolated molecules, 298.15 K, ±1.8 kJ/mol)**

N=C=NCCC(=O)O

bond: radicals formed | enthalpy of homolysis (kJ/mol)
C-N: [N]=C=N + [CH2]CC(=O)O | 316
C-C: [CH2]N=C=N + [CH2]C(=O)O | 335
C-C: [CH2]CN=C=N + O=[C]O | 396
C-O: N=C=NCC[C]=O + [OH] (hydroxyl radical) | 460
N-H: [N]=C=NCCC(=O)O + [H] (hydrogen atom) | 377
C-H: N=C=N[CH]CC(=O)O + [H] (hydrogen atom) | 392
C-H: N=C=NC[CH]C(=O)O + [H] (hydrogen atom) | 405
O-H: N=C=NCCC([O])=O + [H] (hydrogen atom) | 462

N=C=NCCCl

C-N: [N]=C=N + [CH2]CCl | 312
C-C: [CH2]N=C=N + [CH2]Cl | 343
C-Cl: [CH2]CN=C=N + [Cl] (chlorine atom) | 359
N-H: [N]=C=NCCCl + [H] (hydrogen atom) | 378
C-H: N=C=N[CH]CCl + [H] (hydrogen atom) | 384
C-H: N=C=NC[CH]Cl + [H] (hydrogen atom) | 414

N=C=NCCF

C-N: [N]=C=N + [CH2]CF | 315
C-C: [CH2]N=C=N + [CH2]F | 356
C-F: [CH2]CN=C=N + [F] (fluorine atom) | 476
N-H: [N]=C=NCCF + [H] (hydrogen atom) | 378
C-H: N=C=N[CH]CF + [H] (hydrogen atom) | 388
C-H: N=C=NC[CH]F + [H] (hydrogen atom) | 421